# Electron affinities of radicals, computed (gas phase, 298.15 K, machine-learned potential, ±2 kJ/mol)

radical	anion	electron affinity (kJ/mol)
O=C1[CH]C(B(O)O)C(=O)N1	O=C1[CH-]C(B(O)O)C(=O)N1	224.8
O=C1C[C](B(O)O)C(=O)N1	O=C1C[C-](B(O)O)C(=O)N1	266.9
[O]B(O)C1CC(=O)NC1=O	O=C1CC(B([O-])O)C(=O)N1	354.2
O=C1CC(B(O)O)C(=O)[N]1	O=C1CC(B(O)O)C(=O)[N-]1	419.9
O=C1C[C](Br)C(=O)N1	O=C1C[C-](Br)C(=O)N1	229.1
O=C1CC(Br)C(=O)[N]1	O=C1CC(Br)C(=O)[N-]1	429.9
O=C1[CH]C(C(=O)O)C(=O)N1	O=C1[CH-]C(C(=O)O)C(=O)N1	264.4
O=C1C[C](C(=O)O)C(=O)N1	O=C1C[C-](C(=O)O)C(=O)N1	325.9
[O]C(=O)C1CC(=O)NC1=O	O=C1CC(C(=O)[O-])C(=O)N1	399.5
O=C1CC(C(=O)O)C(=O)[N]1	O=C1CC(C(=O)O)C(=O)[N-]1	469.5
O=C1[CH]C(C2CC2)C(=O)N1	O=C1[CH-]C(C2CC2)C(=O)N1	217.0
O=C1C[C](C2CC2)C(=O)N1	O=C1C[C-](C2CC2)C(=O)N1	183.7
O=C1CC(C2CC2)C(=O)[N]1	O=C1CC(C2CC2)C(=O)[N-]1	395.7